# Geometry, calculated (gas phase, Å, at the energy minimum)

## C#C[C@H]1C[C@H](S(C)(=O)=O)[C@H](CO)[C@H]1C(=O)O[C@@H]1C[C@@H]1F, C13H17FO5S

Rotational constants (GHz): 0.697, 0.160, 0.150

37
C#C[C@H]1C[C@H](S(C)(=O)=O)[C@H](CO)[C@H]1C(=O)O[C@@H]1C[C@@H]1F
H -1.2952 -5.8177 0.4142
C -1.2399 -3.6681 -0.1674
H -0.5573 0.9111 -1.3105
H -3.1593 -3.3849 0.8535
H 1.6904 1.3539 -1.1149
H -3.2716 -4.4968 -0.6013
H -2.3396 1.3929 0.2015
C -1.4084 1.9430 0.3423
H 1.4544 1.3393 1.9165
H 1.4125 -1.0896 1.6992
C 1.9798 -1.1686 -0.3123
H -0.2380 3.7797 -1.7558
H 3.0036 -2.1700 -2.0704
C 2.5185 -1.6946 -1.2541
H -0.7031 -0.1353 1.4457
C 1.1603 1.6476 -0.2054
C 1.8255 0.9355 0.9741
C -0.1981 -0.2453 0.4838
H 2.9093 1.0025 0.9496
C 0.8219 4.0013 -1.6701
C -0.8563 -1.3858 -0.2445
C -0.2896 1.0990 -0.2700
H -1.5140 2.8971 -0.1789
C 1.2983 -0.4950 0.7951
O 2.8582 3.6022 -0.1152
H -0.8525 -3.8506 -1.1582
C -2.6579 -4.0456 0.1620
C -1.5140 -4.8132 0.7424
H 1.3900 3.5453 -2.4760
H 0.9845 5.0765 -1.6527
S 1.4395 3.4013 -0.1289
H -0.6406 2.8850 1.8255
O -0.7051 -2.5288 0.4561
O -1.2578 2.1496 1.7299
F -1.2581 -4.6398 2.0670
O 0.6461 3.9866 0.9233
O -1.4365 -1.3194 -1.2952

## C#C[C@H]1C[C@H](S(C)(=O)=O)[C@@H](CO)[C@H]1C(=O)O[C@H]1C[C@H]1F, C13H17FO5S

Rotational constants (GHz): 0.556, 0.206, 0.167

37
C#C[C@H]1C[C@H](S(C)(=O)=O)[C@@H](CO)[C@H]1C(=O)O[C@H]1C[C@H]1F
C 1.8666 0.1404 0.0148
O -0.8276 2.6999 -0.7965
C -3.3653 -0.8611 -0.8730
H 0.8233 -0.0709 2.6105
S 3.3855 0.9485 0.4756
O 3.5137 2.1383 -0.3168
C -1.0054 -2.6990 2.7551
H 1.2624 -1.9206 0.2475
O -2.5501 -0.2401 0.0883
C -0.3558 -1.7744 2.3353
H -3.6532 -0.6289 -3.0843
H 2.4291 -1.4136 1.4789
O -0.7850 -1.1348 -0.9803
C 1.5759 -1.0966 0.8827
H 4.5213 -1.1293 0.4741
H 1.0067 1.8917 0.9618
H 5.5866 0.2834 0.2520
H -1.6060 2.2817 -1.1696
H 1.9665 -0.1170 -1.0405
C -0.4036 0.3104 0.9129
C 0.4128 -0.6623 1.7892
H -3.2917 -1.9372 -0.9019
H 1.1227 2.4858 -1.3677
H 0.0729 1.1397 -1.8293
C -3.5770 -0.1093 -2.1428
H 4.5978 -0.2959 -1.1161
H -1.5721 -3.5107 3.1386
H -1.0640 0.9339 1.5076
C -4.6654 -0.1566 -1.1217
O 3.4248 1.0422 1.9090
C 4.6457 -0.1791 -0.0371
C 0.7021 1.1371 0.2321
C 0.2912 1.8627 -1.0402
H -4.8105 0.7504 -0.5539
C -1.2265 -0.4430 -0.0981
H -5.5483 -0.7406 -1.3266
F -2.8999 1.0747 -2.2696

## C#C[C@H]1C[C@H](S(C)(=O)=O)[C@@H](CO)[C@@H]1C(=O)O[C@H]1C[C@H]1F, C13H17FO5S

Rotational constants (GHz): 0.482, 0.192, 0.174

37
C#C[C@H]1C[C@H](S(C)(=O)=O)[C@@H](CO)[C@@H]1C(=O)O[C@H]1C[C@H]1F
O -2.1510 1.0695 0.7862
H -0.4193 0.6079 4.8804
H -0.4604 0.7235 -3.0298
F -1.5426 2.5797 3.6557
O 2.6045 -2.0304 0.4253
H 2.2016 -0.3767 1.4802
C -2.2192 1.4372 3.9590
H 0.8453 -1.6694 -4.3264
O -1.0570 -2.6132 -1.5357
H 2.9085 3.4047 -2.3350
H -0.9254 -1.4817 -4.0713
O 1.3565 -3.0546 -1.9268
C -1.4539 0.3740 4.6787
H 2.3675 -2.4448 -0.4142
C -0.1084 1.6201 -1.0588
C 0.7446 -0.4974 -0.0736
S 0.1896 -2.2326 -2.1320
H -0.2058 -3.1078 -4.2281
C -1.0288 0.8143 1.1309
C 0.5998 -0.5828 -1.6122
C 2.1674 -0.6953 0.4385
H 0.9568 1.4776 0.8468
C -0.0487 -2.0913 -3.8747
H 2.8402 -0.0406 -0.1319
H 0.1092 -1.2543 0.3918
O -0.7063 0.3398 2.3534
C 2.0482 2.8958 -1.9763
C -0.4671 0.4462 -1.9778
C 0.2093 0.9259 0.2773
H 1.5504 -0.3455 -2.0963
H -1.4541 0.0704 -1.7041
C 1.0621 2.3399 -1.5613
H -1.9588 -0.2369 5.4097
H -3.2630 1.6199 4.1601
H -2.5463 -0.5033 2.9096
H -0.9466 2.3055 -0.9469
C -1.7991 0.2067 3.2296